# Conformers, calculated (isolated molecules, atoms numbered as in the SMILES, hydrogens last, from a machine-learned potential, ±0.1 kcal/mol)

## O=C(/C=C\CO)OCC(F)F

conformer: shape | ΔE (kcal/mol)
1: O1-C2-C3-C4 -14°; C3-C4-C5-O6 69°; C4-C5-O6-H16 -72°; O1-C2-O7-C8 1°; C2-O7-C8-C9 -81°; hydrogen bond O6-H···O1 2.00 Å | 0.00
2: O1-C2-C3-C4 9°; C3-C4-C5-O6 -66°; C4-C5-O6-H16 73°; O1-C2-O7-C8 1°; C2-O7-C8-C9 177°; hydrogen bond O6-H···O1 1.97 Å | 0.26
3: O1-C2-C3-C4 0°; C3-C4-C5-O6 -180°; C4-C5-O6-H16 -179°; O1-C2-O7-C8 2°; C2-O7-C8-C9 -80° | 0.50
4: O1-C2-C3-C4 0°; C3-C4-C5-O6 -179°; C4-C5-O6-H16 -179°; O1-C2-O7-C8 -1°; C2-O7-C8-C9 -177° | 0.90
5: O1-C2-C3-C4 12°; C3-C4-C5-O6 -68°; C4-C5-O6-H16 73°; O1-C2-O7-C8 -3°; C2-O7-C8-C9 -102°; hydrogen bond O6-H···O1 1.99 Å | 1.25

19
O=C(/C=C\CO)OCC(F)F conformer 1, 0.00 kcal/mol
O -0.58 0.48 -0.54
C -0.01 -0.18 0.31
C 0.38 -1.59 0.21
C -0.07 -2.42 -0.74
C -1.04 -2.06 -1.84
O -0.48 -1.19 -2.80
O 0.35 0.34 1.50
C -0.02 1.70 1.71
C 0.97 2.63 1.05
F 0.57 3.90 1.31
F 2.20 2.46 1.60
H 1.07 -1.94 0.97
H 0.28 -3.44 -0.71
H -1.94 -1.63 -1.40
H -1.33 -2.96 -2.37
H -0.41 -0.34 -2.36
H -1.01 1.90 1.33
H 0.02 1.85 2.79
H 1.05 2.50 -0.02

19
O=C(/C=C\CO)OCC(F)F conformer 2, 0.26 kcal/mol
O -0.19 -0.43 1.11
C 0.08 -0.07 -0.01
C 1.06 -0.68 -0.93
C 1.67 -1.85 -0.68
C 1.48 -2.72 0.53
O 1.94 -2.12 1.73
O -0.51 0.99 -0.59
C -1.47 1.66 0.23
C -1.95 2.85 -0.56
F -2.94 3.45 0.14
F -0.94 3.74 -0.71
H 1.26 -0.13 -1.83
H 2.36 -2.20 -1.44
H 0.42 -3.00 0.62
H 2.06 -3.64 0.41
H 1.30 -1.43 1.93
H -2.30 1.00 0.46
H -1.01 1.99 1.16
H -2.32 2.59 -1.55

19
O=C(/C=C\CO)OCC(F)F conformer 3, 0.50 kcal/mol
O -0.18 0.13 -0.92
C 0.47 -0.07 0.08
C 0.45 0.76 1.30
C -0.32 1.85 1.41
C -1.25 2.39 0.37
O -1.85 3.55 0.93
O 1.33 -1.10 0.22
C 1.45 -1.94 -0.93
C 0.30 -2.92 -1.01
F 0.31 -3.73 0.08
F 0.49 -3.69 -2.10
H 1.08 0.45 2.11
H -0.30 2.41 2.33
H -0.70 2.63 -0.54
H -2.00 1.65 0.11
H -2.45 3.92 0.29
H 2.37 -2.50 -0.80
H 1.48 -1.35 -1.84
H -0.68 -2.44 -1.08

19
O=C(/C=C\CO)OCC(F)F conformer 4, 0.90 kcal/mol
O 0.81 0.84 -0.14
C -0.06 0.02 0.03
C -0.29 -1.17 -0.80
C 0.47 -1.46 -1.86
C 1.63 -0.67 -2.37
O 2.10 -1.35 -3.52
O -0.96 0.10 1.03
C -0.78 1.23 1.89
C -1.81 1.11 2.97
F -1.54 0.04 3.76
F -1.75 2.22 3.75
H -1.11 -1.81 -0.51
H 0.25 -2.36 -2.42
H 2.40 -0.59 -1.60
H 1.31 0.35 -2.61
H 2.86 -0.87 -3.86
H 0.22 1.23 2.33
H -0.92 2.16 1.34
H -2.83 1.00 2.60

## O=C(CCCO)OC(=O)CC1CC1

1: O1-C2-C3-C4 -31°; C2-C3-C4-C5 -65°; C3-C4-C5-O6 -58°; C4-C5-O6-H20 88°; O1-C2-O7-C8 113°; hydrogen bond O6-H···O9 2.03 Å | 0.00
2: O1-C2-C3-C4 24°; C2-C3-C4-C5 65°; C3-C4-C5-O6 57°; C4-C5-O6-H20 -180°; O1-C2-O7-C8 144° | 2.33
3: O1-C2-C3-C4 -26°; C2-C3-C4-C5 -78°; C3-C4-C5-O6 50°; C4-C5-O6-H20 54°; O1-C2-O7-C8 -145° | 2.62
4: O1-C2-C3-C4 -2°; C2-C3-C4-C5 179°; C3-C4-C5-O6 61°; C4-C5-O6-H20 180°; O1-C2-O7-C8 -13° | 2.68
5: O1-C2-C3-C4 10°; C2-C3-C4-C5 72°; C3-C4-C5-O6 178°; C4-C5-O6-H20 70°; O1-C2-O7-C8 12° | 3.19